**Calculated proton affinities (gas phase, 298.15 K, from a machine-learned potential, ±2 kJ/mol)**

**O=C(C=CO)CB(O)O**

ion formed: atom, proton affinity (kJ/mol)
OC=CC(=[OH+])CB(O)O: O, 857.5

**O=C(C=CO)CC1CCC1**

OC=CC(=[OH+])CC1CCC1: O, 862.0